Conformers (computed, isolated molecules, atoms numbered as in the SMILES, hydrogens last, from a machine-learned potential, ±0.1 kcal/mol)

OCC[C@@H](F)CCl

conformer: shape, ΔE (kcal/mol)
1: H8-O1-C2-C3 53°; O1-C2-C3-C4 -76°; C2-C3-C4-F5 58°; C3-C4-C6-Cl7 69°, 0.00
2: H8-O1-C2-C3 -175°; O1-C2-C3-C4 63°; C2-C3-C4-F5 62°; C3-C4-C6-Cl7 69°, 0.01
3: H8-O1-C2-C3 -174°; O1-C2-C3-C4 64°; C2-C3-C4-F5 65°; C3-C4-C6-Cl7 -54°, 0.02
4: H8-O1-C2-C3 -176°; O1-C2-C3-C4 -54°; C2-C3-C4-F5 -176°; C3-C4-C6-Cl7 -52°, 0.25
5: H8-O1-C2-C3 -172°; O1-C2-C3-C4 65°; C2-C3-C4-F5 64°; C3-C4-C6-Cl7 177°, 0.43

OCC[C@@H](F)COC(F)(F)F

1: H12-O1-C2-C3 -174°; O1-C2-C3-C4 64°; C2-C3-C4-F5 66°; C3-C4-C6-O7 -50°; C4-C6-O7-C8 -176°, 0.00
2: H12-O1-C2-C3 -173°; O1-C2-C3-C4 65°; C2-C3-C4-F5 63°; C3-C4-C6-O7 173°; C4-C6-O7-C8 176°, 0.40
3: H12-O1-C2-C3 -174°; O1-C2-C3-C4 63°; C2-C3-C4-F5 63°; C3-C4-C6-O7 66°; C4-C6-O7-C8 -179°, 0.65
4: H12-O1-C2-C3 56°; O1-C2-C3-C4 -76°; C2-C3-C4-F5 55°; C3-C4-C6-O7 172°; C4-C6-O7-C8 175°, 0.78
5: H12-O1-C2-C3 -72°; O1-C2-C3-C4 -53°; C2-C3-C4-F5 -177°; C3-C4-C6-O7 -48°; C4-C6-O7-C8 -177°, 0.82

OCC[C@@H](F)CS

1: H8-O1-C2-C3 -174°; O1-C2-C3-C4 64°; C2-C3-C4-F5 65°; C3-C4-C6-S7 -57°; C4-C6-S7-H16 -61°, 0.00
2: H8-O1-C2-C3 -176°; O1-C2-C3-C4 -53°; C2-C3-C4-F5 -176°; C3-C4-C6-S7 -54°; C4-C6-S7-H16 -59°, 0.31
3: H8-O1-C2-C3 68°; O1-C2-C3-C4 63°; C2-C3-C4-F5 67°; C3-C4-C6-S7 70°; C4-C6-S7-H16 67°, 0.74
4: H8-O1-C2-C3 -180°; O1-C2-C3-C4 -76°; C2-C3-C4-F5 -62°; C3-C4-C6-S7 172°; C4-C6-S7-H16 59°, 1.00
5: H8-O1-C2-C3 174°; O1-C2-C3-C4 64°; C2-C3-C4-F5 158°; C3-C4-C6-S7 -59°; C4-C6-S7-H16 -63°, 1.11

OCC[C@@H](F)Cc1ccccc1

1: H13-O1-C2-C3 52°; O1-C2-C3-C4 -76°; C2-C3-C4-F5 57°; C3-C4-C6-C7 68°; C4-C6-C7-C8 76°, 0.00
2: H13-O1-C2-C3 -172°; O1-C2-C3-C4 66°; C2-C3-C4-F5 64°; C3-C4-C6-C7 -51°; C4-C6-C7-C8 105°, 0.52
3: H13-O1-C2-C3 -172°; O1-C2-C3-C4 64°; C2-C3-C4-F5 61°; C3-C4-C6-C7 67°; C4-C6-C7-C8 71°, 0.52
4: H13-O1-C2-C3 53°; O1-C2-C3-C4 -75°; C2-C3-C4-F5 56°; C3-C4-C6-C7 176°; C4-C6-C7-C8 85°, 0.54
5: H13-O1-C2-C3 49°; O1-C2-C3-C4 -74°; C2-C3-C4-F5 59°; C3-C4-C6-C7 -53°; C4-C6-C7-C8 104°, 0.65

OCC[C@@H](F)Cc1cccs1

1: H12-O1-C2-C3 51°; O1-C2-C3-C4 -74°; C2-C3-C4-F5 58°; C3-C4-C6-C7 65°; C4-C6-C7-C8 -105°, 0.00
2: H12-O1-C2-C3 -173°; O1-C2-C3-C4 65°; C2-C3-C4-F5 63°; C3-C4-C6-C7 -52°; C4-C6-C7-C8 113°, 0.36
3: H12-O1-C2-C3 -172°; O1-C2-C3-C4 65°; C2-C3-C4-F5 62°; C3-C4-C6-C7 67°; C4-C6-C7-C8 70°, 0.68
4: H12-O1-C2-C3 54°; O1-C2-C3-C4 -76°; C2-C3-C4-F5 55°; C3-C4-C6-C7 175°; C4-C6-C7-C8 82°, 0.71
5: H12-O1-C2-C3 178°; O1-C2-C3-C4 -78°; C2-C3-C4-F5 -57°; C3-C4-C6-C7 68°; C4-C6-C7-C8 -96°, 0.85

OCC[C@@H](F)c1ccncc1

1: H12-O1-C2-C3 -174°; O1-C2-C3-C4 65°; C2-C3-C4-F5 64°; C3-C4-C6-C7 -101°, 0.00
2: H12-O1-C2-C3 -175°; O1-C2-C3-C4 -57°; C2-C3-C4-F5 179°; C3-C4-C6-C7 95°, 0.25
3: H12-O1-C2-C3 53°; O1-C2-C3-C4 -76°; C2-C3-C4-F5 58°; C3-C4-C6-C7 79°, 0.62
4: H12-O1-C2-C3 -69°; O1-C2-C3-C4 -56°; C2-C3-C4-F5 176°; C3-C4-C6-C7 -86°, 0.64
5: H12-O1-C2-C3 -53°; O1-C2-C3-C4 76°; C2-C3-C4-F5 -58°; C3-C4-C6-C7 71°, 0.94